Computed isomers (isolated molecules, 298.15 K, ±0.012 eV)

C13H20BrFS

isomer: relative enthalpy (eV)
F[C@H]1C[C@H]2C[C@H](SC3CCCC3)[C@H](Br)[C@H]2C1: 0.000
F[C@H]1C[C@H]2C[C@@H](SC3CCCC3)[C@@H](Br)[C@@H]2C1: 0.455
F[C@H]1C[C@H]2C[C@H](SC3CCCC3)[C@@H](Br)[C@@H]2C1: 0.327
F[C@H]1C[C@H]2C[C@H](SC3CCCC3)[C@@H](Br)[C@H]2C1: 0.028

C15H21BN2O3S

O=C(Nc1cccc(B(O)O)c1)N[C@]12CCCS[C@@H]1CCC2: 0.082
O=C(Nc1cccc(B(O)O)c1)N[C@]12CCCS[C@H]1CCC2: 0.000

C14H17NO3

CC(C)(C)CC(=O)/C=C\c1ccc([N+](=O)[O-])cc1: 0.171
CC(C)(C)CC(=O)/C=C/c1ccc([N+](=O)[O-])cc1: 0.000

C7H10N2O2

COC(=O)C/C=C/CC=[N+]=[N-]: 0.000
COC(=O)C/C=C\CC=[N+]=[N-]: 0.029